Computed reaction enthalpies from bond strengths (isolated molecules, 298.15 K, bond dissociation enthalpies in kJ/mol, machine-learned potential, ±2 kJ/mol):

CCc1cc(NC(C)=O)no1 + water (O) → CC(=O)Nc1cc(CO)on1 + methane (C): ΔH 50.3 kJ/mol
  broken: C-C in CCc1cc(NC(C)=O)no1 325.2, O-H in water (O) 496.4
  formed: C-O in CC(=O)Nc1cc(CO)on1 333.3, C-H in methane (C) 438.0

CCc1cc(SC)no1 + hydrogen ([H][H]) → methane (C) + CSc1cc(C)on1: ΔH -54.3 kJ/mol
  broken: C-C in CCc1cc(SC)no1 326.7, H-H in hydrogen ([H][H]) 435.4
  formed: C-H in methane (C) 438.0, C-H in CSc1cc(C)on1 378.4

CCc1ccno1 + chlorine (ClCl) → ClCCc1ccno1 + hydrogen chloride (Cl): ΔH -115.8 kJ/mol
  broken: C-H in CCc1ccno1 428.7, Cl-Cl in chlorine (ClCl) 242.0
  formed: C-Cl in ClCCc1ccno1 355.4, H-Cl in hydrogen chloride (Cl) 431.1